**Bond dissociation enthalpies, computed (gas phase, 298.15 K, some bonds left out, ±2 kJ/mol)**

C=CC1CC(SC)CO1

bond: radicals formed, bond dissociation enthalpy (kJ/mol)
- C-S: C=CC1C[CH]CO1 + C[S], 297
- C-S: C=CC1CC([S])CO1 + methyl radical ([CH3]), 311
- C-H: C=C[C]1CC(SC)CO1 + hydrogen atom ([H]), 331
- C-H: C=CC1CC(SC)[CH]O1 + hydrogen atom ([H]), 385
- C-H: C=CC1C[C](SC)CO1 + hydrogen atom ([H]), 386
- C-H: [CH2]SC1COC(C=C)C1 + hydrogen atom ([H]), 392
- C-C: vinyl radical ([CH]=C) + CSC1C[CH]OC1, 403
- C-H: C=CC1[CH]C(SC)CO1 + hydrogen atom ([H]), 408
- C-H: C=[C]C1CC(SC)CO1 + hydrogen atom ([H]), 458
- C-H: [CH]=CC1CC(SC)CO1 + hydrogen atom ([H]), 466

C=CC1COC(C(=O)O)C1

- C-H: C=C[C]1COC(C(=O)O)C1 + hydrogen atom ([H]), 354
- C-H: C=CC1CO[C](C(=O)O)C1 + hydrogen atom ([H]), 359
- C-C: C=CC1C[CH]OC1 + O=[C]O, 364
- C-H: C=CC1[CH]OC(C(=O)O)C1 + hydrogen atom ([H]), 406
- C-H: C=CC1[CH]C(C(=O)O)OC1 + hydrogen atom ([H]), 417
- C-C: vinyl radical ([CH]=C) + O=C(O)C1C[CH]CO1, 418
- C-H: C=[C]C1COC(C(=O)O)C1 + hydrogen atom ([H]), 454
- C-O: C=CC1COC([C]=O)C1 + hydroxyl radical ([OH]), 459
- C-H: [CH]=CC1COC(C(=O)O)C1 + hydrogen atom ([H]), 467

C=CC1COC(C(=O)OC)C1

- C-H: C=C[C]1COC(C(=O)OC)C1 + hydrogen atom ([H]), 349
- C-H: C=CC1CO[C](C(=O)OC)C1 + hydrogen atom ([H]), 352
- C-C: C=CC1C[CH]OC1 + CO[C]=O, 363
- C-H: C=CC1[CH]OC(C(=O)OC)C1 + hydrogen atom ([H]), 396
- C-H: C=CC1[CH]C(C(=O)OC)OC1 + hydrogen atom ([H]), 412
- C-C: vinyl radical ([CH]=C) + COC(=O)C1C[CH]CO1, 415
- C-H: [CH2]OC(=O)C1CC(C=C)CO1 + hydrogen atom ([H]), 416
- C-O: C=CC1COC([C]=O)C1 + methoxy radical (C[O]), 416
- C-H: C=[C]C1COC(C(=O)OC)C1 + hydrogen atom ([H]), 454
- C-H: [CH]=CC1COC(C(=O)OC)C1 + hydrogen atom ([H]), 468

C=CC1COC(C(C)=O)C1

- C-C: C=CC1C[CH]OC1 + acetyl radical (C[C]=O), 327
- C-H: C=CC1CO[C](C(C)=O)C1 + hydrogen atom ([H]), 335
- C-H: C=C[C]1COC(C(C)=O)C1 + hydrogen atom ([H]), 351
- C-C: C=CC1COC([C]=O)C1 + methyl radical ([CH3]), 357
- C-H: C=CC1[CH]OC(C(C)=O)C1 + hydrogen atom ([H]), 394
- C-H: [CH2]C(=O)C1CC(C=C)CO1 + hydrogen atom ([H]), 400
- C-H: C=CC1[CH]C(C(C)=O)OC1 + hydrogen atom ([H]), 413
- C-C: vinyl radical ([CH]=C) + CC(=O)C1C[CH]CO1, 415
- C-H: C=[C]C1COC(C(C)=O)C1 + hydrogen atom ([H]), 454
- C-H: [CH]=CC1COC(C(C)=O)C1 + hydrogen atom ([H]), 466

C=CC1COC(C(C)C)C1

- C-H: C=C[C]1COC(C(C)C)C1 + hydrogen atom ([H]), 347
- C-C: C=CC1C[CH]OC1 + isopropyl radical (C[CH]C), 353
- C-C: C=CC1COC([CH]C)C1 + methyl radical ([CH3]), 374
- C-H: C=CC1CO[C](C(C)C)C1 + hydrogen atom ([H]), 390
- C-H: C=CC1[CH]OC(C(C)C)C1 + hydrogen atom ([H]), 390
- C-H: C=CC1COC([C](C)C)C1 + hydrogen atom ([H]), 408
- C-C: vinyl radical ([CH]=C) + CC(C)C1C[CH]CO1, 413
- C-H: C=CC1[CH]C(C(C)C)OC1 + hydrogen atom ([H]), 413
- C-H: [CH2]C(C)C1CC(C=C)CO1 + hydrogen atom ([H]), 426
- C-H: C=[C]C1COC(C(C)C)C1 + hydrogen atom ([H]), 454
- C-H: [CH]=CC1COC(C(C)C)C1 + hydrogen atom ([H]), 466

C=CC1COC(C(N)=O)C1

- C-H: C=C[C]1COC(C(N)=O)C1 + hydrogen atom ([H]), 352
- C-C: C=CC1C[CH]OC1 + N[C]=O, 354
- C-H: C=CC1CO[C](C(N)=O)C1 + hydrogen atom ([H]), 361
- C-H: C=CC1[CH]OC(C(N)=O)C1 + hydrogen atom ([H]), 397
- C-H: C=CC1[CH]C(C(N)=O)OC1 + hydrogen atom ([H]), 416
- C-C: vinyl radical ([CH]=C) + NC(=O)C1C[CH]CO1, 416
- C-N: C=CC1COC([C]=O)C1 + amino radical ([NH2]), 427
- C-H: C=[C]C1COC(C(N)=O)C1 + hydrogen atom ([H]), 453
- C-H: [CH]=CC1COC(C(N)=O)C1 + hydrogen atom ([H]), 468
- N-H: C=CC1COC(C([NH])=O)C1 + hydrogen atom ([H]), 485